## Conformers (computed, gas phase, atoms numbered as in the SMILES, hydrogens last, from a machine-learned potential, ±0.4 kJ/mol)

### CC[C@@H](/C=N/O)n1c(C(O)O)c(NO)c(Br)c1N(C)C

conformer  shape                                                                                                                           ΔE (kJ/mol)
1          C1-C2-C3-C4 -179°; C2-C3-C4-N5 178°; C4-N5-O6-H28 -179°; C2-C3-N7-C8 116°; N7-C8-C9-O10 49°; hydrogen bond O11-H···O14 2.06 Å   0.00
2          C1-C2-C3-C4 -175°; C2-C3-C4-N5 -14°; C4-N5-O6-H28 -180°; C2-C3-N7-C8 112°; N7-C8-C9-O10 159°; hydrogen bond O10-H···O14 1.88 Å  3.84
3          C1-C2-C3-C4 77°; C2-C3-C4-N5 -9°; C4-N5-O6-H28 180°; C2-C3-N7-C8 107°; N7-C8-C9-O10 -169°; hydrogen bond N13-H···O10 2.07 Å     7.15
4          C1-C2-C3-C4 63°; C2-C3-C4-N5 -129°; C4-N5-O6-H28 179°; C2-C3-N7-C8 103°; N7-C8-C9-O10 -160°; hydrogen bond O10-H···O14 1.88 Å   7.23
5          C1-C2-C3-C4 76°; C2-C3-C4-N5 0°; C4-N5-O6-H28 180°; C2-C3-N7-C8 116°; N7-C8-C9-O10 -179°; hydrogen bond O10-H···O14 1.88 Å      9.87

### CC[C@@H](C[C@](N)(OC)C(N)=O)O[C@H]1CO[C@](NC(C)=O)(SC)OC1

conformer  shape                                                                                                                                                                                  ΔE (kJ/mol)
1          C1-C2-C3-C4 68°; C2-C3-C4-C5 -128°; C3-C4-C5-N6 -58°; C4-C5-N6-H33 -32°; C4-C5-O7-C8 165°; O12 on C13 axial; N17 on C16 equatorial; S21 on C16 axial; hydrogen bond N6-H···O20 2.12 Å  0.00
2          C1-C2-C3-C4 -66°; C2-C3-C4-C5 -179°; C3-C4-C5-N6 165°; C4-C5-N6-H33 53°; C4-C5-O7-C8 65°                                                                                               4.19
3          C1-C2-C3-C4 176°; C2-C3-C4-C5 -95°; C3-C4-C5-N6 -175°; C4-C5-N6-H33 -176°; C4-C5-O7-C8 72°; O12 on C13 axial; N17 on C16 equatorial; S21 on C16 axial                                  4.60
4          C1-C2-C3-C4 176°; C2-C3-C4-C5 -77°; C3-C4-C5-N6 -171°; C4-C5-N6-H33 175°; C4-C5-O7-C8 61°                                                                                              8.02
5          C1-C2-C3-C4 -58°; C2-C3-C4-C5 -164°; C3-C4-C5-N6 -69°; C4-C5-N6-H33 124°; C4-C5-O7-C8 169°; hydrogen bond N6-H···O11 2.23 Å; hydrogen bond N6-H···O12 2.27 Å                           14.52